Molecules relaxed and distorted, calculated positions (Å). Atoms in the order of the SMILES, hydrogens last

CC(=O)N[C@@H](O)/C=C/C(=O)CN

0.368 eV higher:
{"atoms": ["C", "C", "O", "N", "C", "O", "C", "C", "C", "O", "C", "N", "H", "H", "H", "H", "H", "H", "H", "H", "H", "H", "H", "H"],
 "positions": [[2.237, 3.895, -0.353], [1.064, 3.119, -0.887], [0.482, 3.431, -1.915], [0.616, 2.066, -0.239], [-0.359, 1.174, -0.718], [0.012, 0.619, -1.952], [-0.664, 0.09, 0.261], [-0.645, -1.209, -0.036], [-0.978, -2.226, 0.997], [-1.216, -1.931, 2.15], [-1.007, -3.666, 0.518], [-1.348, -4.659, 1.511], [3.096, 3.708, -0.996], [2.003, 4.954, -0.406], [2.489, 3.625, 0.669], [1.295, 1.659, 0.532], [-1.241, 1.807, -0.853], [0.098, 1.371, -2.551], [-0.924, 0.4, 1.267], [-0.401, -1.539, -1.037], [-0.028, -3.892, 0.09], [-1.71, -3.721, -0.318], [-2.243, -4.427, 1.922], [-0.687, -4.61, 2.276]]}

Relaxed:
{"atoms": ["C", "C", "O", "N", "C", "O", "C", "C", "C", "O", "C", "N", "H", "H", "H", "H", "H", "H", "H", "H", "H", "H", "H", "H"],
 "positions": [[2.237, 3.895, -0.353], [1.064, 3.119, -0.887], [0.482, 3.431, -1.915], [0.677, 2.029, -0.168], [-0.359, 1.174, -0.718], [0.012, 0.619, -1.952], [-0.664, 0.09, 0.261], [-0.645, -1.209, -0.036], [-0.978, -2.226, 0.997], [-1.216, -1.931, 2.15], [-1.007, -3.666, 0.518], [-1.348, -4.659, 1.511], [3.096, 3.708, -0.996], [2.003, 4.954, -0.406], [2.489, 3.625, 0.669], [1.295, 1.659, 0.532], [-1.241, 1.807, -0.853], [0.098, 1.371, -2.551], [-0.924, 0.4, 1.267], [-0.401, -1.539, -1.037], [-0.028, -3.892, 0.09], [-1.71, -3.721, -0.318], [-2.243, -4.427, 1.922], [-0.687, -4.61, 2.276]]}

CC(=O)C/C(=C\C(C)C)C1CC1

Relaxed:
{"atoms": ["C", "C", "O", "C", "C", "C", "C", "C", "C", "C", "C", "C", "H", "H", "H", "H", "H", "H", "H", "H", "H", "H", "H", "H", "H", "H", "H", "H", "H", "H"],
 "positions": [[0.673, -2.863, -2.091], [0.249, -1.874, -1.034], [-0.602, -2.139, -0.217], [0.951, -0.524, -1.081], [0.784, 0.302, 0.164], [-0.265, 1.102, 0.374], [-1.453, 1.3, -0.519], [-2.699, 0.72, 0.15], [-1.648, 2.783, -0.825], [1.858, 0.101, 1.174], [1.788, -1.102, 2.088], [1.621, 0.288, 2.64], [1.68, -3.213, -1.861], [-0.009, -3.707, -2.108], [0.713, -2.387, -3.07], [2.01, -0.705, -1.28], [0.566, -0.012, -1.968], [-0.301, 1.655, 1.308], [-1.298, 0.768, -1.459], [-2.886, 1.227, 1.1], [-3.577, 0.859, -0.482], [-2.569, -0.342, 0.349], [-0.777, 3.204, -1.328], [-1.803, 3.342, 0.1], [-2.521, 2.939, -1.458], [2.854, 0.346, 0.826], [2.704, -1.632, 2.304], [0.899, -1.71, 2.015], [0.631, 0.572, 2.962], [2.427, 0.7, 3.228]]}

7.261 eV higher:
{"atoms": ["C", "C", "O", "C", "C", "C", "C", "C", "C", "C", "C", "C", "H", "H", "H", "H", "H", "H", "H", "H", "H", "H", "H", "H", "H", "H", "H", "H", "H", "H"],
 "positions": [[0.709, -2.847, -2.274], [0.211, -1.877, -1.065], [-0.734, -2.063, -0.31], [0.966, -0.319, -1.087], [0.752, 0.206, 0.027], [-0.243, 1.141, 0.335], [-1.547, 1.283, -0.494], [-2.705, 0.79, 0.12], [-1.711, 2.862, -0.784], [1.878, 0.244, 1.307], [1.865, -1.206, 2.232], [1.712, 0.32, 2.779], [1.706, -3.246, -2.045], [0.042, -3.708, -2.18], [0.679, -2.368, -3.105], [2.048, -0.663, -1.454], [0.546, 0.07, -1.986], [-0.303, 1.662, 1.446], [-1.269, 0.958, -1.432], [-3.113, 1.065, 1.055], [-3.643, 1.005, -0.403], [-2.389, -0.3, 0.377], [-0.892, 3.308, -1.293], [-1.666, 3.129, 0.176], [-2.648, 2.856, -1.396], [2.812, 0.322, 0.817], [2.682, -1.94, 2.481], [0.845, -1.809, 1.999], [0.533, 0.58, 2.999], [2.471, 0.844, 3.107]]}

C[Si](C)(C)c1cccc(/C=C\C=O)c1

Relaxed:
{"atoms": ["C", "Si", "C", "C", "C", "C", "C", "C", "C", "C", "C", "C", "O", "C", "H", "H", "H", "H", "H", "H", "H", "H", "H", "H", "H", "H", "H", "H", "H", "H"],
 "positions": [[0.47, 1.769, 3.018], [0.788, 1.347, 1.228], [0.278, 2.768, 0.129], [2.597, 0.969, 0.966], [-0.223, -0.163, 0.757], [-1.179, -0.725, 1.609], [-1.911, -1.848, 1.23], [-1.711, -2.42, -0.017], [-0.789, -1.864, -0.91], [-0.607, -2.478, -2.232], [-0.408, -1.84, -3.399], [-0.483, -0.385, -3.586], [-0.155, 0.162, -4.62], [-0.042, -0.758, -0.498], [1.064, 2.637, 3.31], [-0.578, 2.014, 3.195], [0.741, 0.944, 3.678], [-0.777, 3.008, 0.265], [0.432, 2.526, -0.924], [0.859, 3.665, 0.353], [2.919, 0.134, 1.59], [3.212, 1.835, 1.217], [2.803, 0.708, -0.073], [-1.347, -0.296, 2.588], [-2.634, -2.277, 1.909], [-2.278, -3.293, -0.312], [-0.641, -3.562, -2.252], [-0.229, -2.408, -4.303], [-0.894, 0.201, -2.749], [0.721, -0.375, -1.166]]}

3.191 eV higher:
{"atoms": ["C", "Si", "C", "C", "C", "C", "C", "C", "C", "C", "C", "C", "O", "C", "H", "H", "H", "H", "H", "H", "H", "H", "H", "H", "H", "H", "H", "H", "H", "H"],
 "positions": [[0.485, 1.729, 3.043], [0.773, 1.294, 1.25], [0.219, 2.777, 0.15], [2.574, 0.987, 0.944], [-0.279, -0.2, 0.666], [-1.16, -0.819, 1.608], [-1.967, -1.846, 1.225], [-1.707, -2.369, -0.014], [-0.785, -1.862, -0.868], [-0.654, -2.588, -2.276], [-0.405, -1.768, -3.423], [-0.476, -0.438, -3.625], [-0.118, 0.135, -4.582], [-0.105, -0.685, -0.446], [1.107, 2.598, 3.307], [-0.547, 1.937, 3.169], [0.689, 0.86, 3.68], [-0.741, 3.107, 0.238], [0.455, 2.444, -0.9], [0.853, 3.601, 0.329], [2.91, 0.189, 1.483], [3.25, 1.866, 1.263], [2.754, 0.728, -0.068], [-1.425, -0.317, 2.646], [-2.707, -2.271, 1.909], [-2.267, -3.26, -0.267], [-0.577, -3.518, -2.244], [-0.14, -2.343, -4.307], [-0.889, 0.214, -2.768], [0.719, -0.384, -1.115]]}

CC(=O)[C@@H](Br)CCN(C)C

0.143 eV higher:
{"atoms": ["C", "C", "O", "C", "Br", "C", "C", "N", "C", "C", "H", "H", "H", "H", "H", "H", "H", "H", "H", "H", "H", "H", "H", "H"],
 "positions": [[0.202, -1.444, -2.071], [0.475, -1.648, -0.611], [-0.173, -2.416, 0.069], [1.676, -1.0, 0.084], [2.767, 0.118, -1.096], [1.271, -0.234, 1.336], [0.46, 1.016, 1.033], [-0.683, 0.718, 0.184], [-1.136, 1.904, -0.52], [-1.777, 0.131, 0.941], [1.007, -1.894, -2.655], [-0.741, -1.925, -2.314], [0.172, -0.386, -2.314], [2.344, -1.814, 0.355], [2.164, 0.039, 1.897], [0.699, -0.934, 1.947], [0.151, 1.491, 1.977], [1.095, 1.725, 0.504], [-0.325, 2.302, -1.127], [-1.452, 2.63, 0.109], [-1.965, 1.642, -1.176], [-2.591, -0.121, 0.264], [-1.452, -0.787, 1.424], [-2.159, 0.823, 1.706]]}

Relaxed:
{"atoms": ["C", "C", "O", "C", "Br", "C", "C", "N", "C", "C", "H", "H", "H", "H", "H", "H", "H", "H", "H", "H", "H", "H", "H", "H"],
 "positions": [[0.202, -1.444, -2.071], [0.475, -1.648, -0.611], [-0.173, -2.416, 0.069], [1.676, -1.0, 0.084], [2.767, 0.118, -1.096], [1.271, -0.234, 1.336], [0.46, 1.016, 1.033], [-0.683, 0.718, 0.184], [-1.136, 1.904, -0.52], [-1.777, 0.131, 0.941], [1.007, -1.894, -2.655], [-0.741, -1.925, -2.314], [0.172, -0.386, -2.314], [2.344, -1.814, 0.355], [2.164, 0.039, 1.897], [0.699, -0.934, 1.947], [0.151, 1.491, 1.977], [1.095, 1.725, 0.504], [-0.325, 2.302, -1.127], [-1.479, 2.694, 0.165], [-1.965, 1.642, -1.176], [-2.591, -0.121, 0.264], [-1.452, -0.787, 1.424], [-2.159, 0.823, 1.706]]}